## Conformers, calculated (gas phase, atoms numbered as in the SMILES, hydrogens last, ±0.4 kJ/mol)

### C=C(C)[C@@H](N)C[C@H]1CO1

conformer: shape | energy above the lowest (kJ/mol)
1: C1-C2-C4-N5 -11°; C2-C4-N5-H16 -46°; C2-C4-C6-C7 -55°; C4-C6-C7-C8 -140°; hydrogen bond N5-H···O9 2.25 Å | 0.00
2: C1-C2-C4-N5 -20°; C2-C4-N5-H16 -169°; C2-C4-C6-C7 176°; C4-C6-C7-C8 -137° | 1.06
3: C1-C2-C4-N5 118°; C2-C4-N5-H16 178°; C2-C4-C6-C7 57°; C4-C6-C7-C8 90° | 1.33
4: C1-C2-C4-N5 -13°; C2-C4-N5-H16 -175°; C2-C4-C6-C7 -60°; C4-C6-C7-C8 97° | 2.49
5: C1-C2-C4-N5 -14°; C2-C4-N5-H16 -51°; C2-C4-C6-C7 170°; C4-C6-C7-C8 100° | 4.54

### C=C(C)[C@@H](N)CCC(C)=O

1: C1-C2-C4-N5 116°; C2-C4-N5-H17 68°; C2-C4-C6-C7 -178°; C4-C6-C7-C8 80°; C6-C7-C8-C9 -148° | 0.00
2: C1-C2-C4-N5 -8°; C2-C4-N5-H17 61°; C2-C4-C6-C7 169°; C4-C6-C7-C8 -72°; C6-C7-C8-C9 169° | 2.78
3: C1-C2-C4-N5 129°; C2-C4-N5-H17 67°; C2-C4-C6-C7 59°; C4-C6-C7-C8 -85°; C6-C7-C8-C9 155° | 3.12
4: C1-C2-C4-N5 -10°; C2-C4-N5-H17 -176°; C2-C4-C6-C7 -58°; C4-C6-C7-C8 -175°; C6-C7-C8-C9 178° | 4.54
5: C1-C2-C4-N5 117°; C2-C4-N5-H17 61°; C2-C4-C6-C7 171°; C4-C6-C7-C8 -72°; C6-C7-C8-C9 170° | 4.75